Computed reaction thermochemistry (gas phase, 298.15 K, ±3 to 5 kJ/mol)

reaction: type | reaction enthalpy (kJ/mol)
CC(C)(C)c1nc(OC(F)(F)F)n(C(C)(CCl)CB(O)O)n1 + Cl -> CC(C)(C)c1nc(OC(F)(F)F)n(C(C)(C)CB(O)O)n1 + ClCl: reverse of the chlorination of a saturated carbon | 82
CC(C)(C)c1nc(OC(F)(F)F)n(C(C)(C)C(Cl)B(O)O)n1 + Cl -> CC(C)(C)c1nc(OC(F)(F)F)n(C(C)(C)CB(O)O)n1 + ClCl: reverse of the chlorination of a saturated carbon | 105
CC(C)n1nc(C(C)(C)C)nc1OC(F)(F)F + CCB(O)O -> CC(C)(C)c1nc(OC(F)(F)F)n(C(C)(C)CB(O)O)n1 + C: reverse of the exchange of groups with methane | -35
CC + CC(C)c1nc(OC(F)(F)F)n(C(C)(C)CB(O)O)n1 -> CC(C)(C)c1nc(OC(F)(F)F)n(C(C)(C)CB(O)O)n1 + C: reverse of the exchange of groups with methane | -48
CC(C)(C)c1ncc(C=NO)c2cc(O)cc([N+](=O)[O-])c12 + O -> CC(C)(C)c1ncc(C=NO)c2cc(O)ccc12 + O[N+](=O)[O-]: reverse of the nitration of the aromatic ring with nitric acid | 66
CC(C)(C)c1nc(Cl)c(C=NO)c2cc(O)ccc12 + Cl -> CC(C)(C)c1ncc(C=NO)c2cc(O)ccc12 + ClCl: reverse of the chlorination of the aromatic ring | 121
CC(C)(C)c1ncc(CNO)c2cc(O)ccc12 -> CC(C)(C)c1ncc(C=NO)c2cc(O)ccc12 + [H][H]: reverse of the hydrogenation of the C=N bond | 52
CC(C)(C)c1nc([N+](=O)[O-])c(C=NO)c2cc(O)ccc12 + O -> CC(C)(C)c1ncc(C=NO)c2cc(O)ccc12 + O[N+](=O)[O-]: reverse of the nitration of the aromatic ring with nitric acid | 107
CC(C)C + Cc1ncc(F)c(Cl)n1 -> CC(C)(C)c1ncc(F)c(Cl)n1 + C: reverse of the exchange of groups with methane | -17
CC(C)(CCl)c1ncc(F)c(Cl)n1 + Cl -> CC(C)(C)c1ncc(F)c(Cl)n1 + ClCl: reverse of the chlorination of a saturated carbon | 122
CC(C)(C)c1nc(Cl)c(F)c(Cl)n1 + Cl -> CC(C)(C)c1ncc(F)c(Cl)n1 + ClCl: reverse of the chlorination of the aromatic ring | 120
CC + CC(C)c1ncc(F)c(Cl)n1 -> CC(C)(C)c1ncc(F)c(Cl)n1 + C: reverse of the exchange of groups with methane | -18
CC(C)(C)c1ncc(OC(=O)c2ccc(CC=O)cc2)cn1 + [H][H] -> CC(C)(C)c1ncc(OC(=O)c2ccc(CCO)cc2)cn1: reverse of the loss of hydrogen from the alcohol | -79
CC(C)(C)c1ncc(OC(=O)c2ccc(CCO)cc2)c(Cl)n1 + Cl -> CC(C)(C)c1ncc(OC(=O)c2ccc(CCO)cc2)cn1 + ClCl: reverse of the chlorination of the aromatic ring | 128
CC(C)(CCl)c1ncc(OC(=O)c2ccc(CCO)cc2)cn1 + Cl -> CC(C)(C)c1ncc(OC(=O)c2ccc(CCO)cc2)cn1 + ClCl: reverse of the chlorination of a saturated carbon | 121
CC(C)(C)c1ncc(OC(=O)c2ccc(CCO)cc2Cl)cn1 + Cl -> CC(C)(C)c1ncc(OC(=O)c2ccc(CCO)cc2)cn1 + ClCl: reverse of the chlorination of the aromatic ring | 100
CC + CC(C)c1ncccc1CCC1CCC(Oc2cnsn2)C1 -> CC(C)(C)c1ncccc1CCC1CCC(Oc2cnsn2)C1 + C: reverse of the exchange of groups with methane | 1
CC(C)(C)c1ncccc1CCC1(Cl)CCC(Oc2cnsn2)C1 + Cl -> CC(C)(C)c1ncccc1CCC1CCC(Oc2cnsn2)C1 + ClCl: reverse of the chlorination of a saturated carbon | 141
CC(C)C + Cc1ncccc1CCC1CCC(Oc2cnsn2)C1 -> CC(C)(C)c1ncccc1CCC1CCC(Oc2cnsn2)C1 + C: reverse of the exchange of groups with methane | 4
CC(C)(C)c1nccc(Cl)c1CCC1CCC(Oc2cnsn2)C1 + Cl -> CC(C)(C)c1ncccc1CCC1CCC(Oc2cnsn2)C1 + ClCl: reverse of the chlorination of the aromatic ring | 123
CC(C)(CCl)c1nccn1C=Nc1cccc(OC(F)(F)F)c1 + Cl -> CC(C)(C)c1nccn1C=Nc1cccc(OC(F)(F)F)c1 + ClCl: reverse of the chlorination of a saturated carbon | 115
CC(C)(C)c1ncc(Cl)n1C=Nc1cccc(OC(F)(F)F)c1 + Cl -> CC(C)(C)c1nccn1C=Nc1cccc(OC(F)(F)F)c1 + ClCl: reverse of the chlorination of the aromatic ring | 93
CC(C)(C)c1nccn1C=Nc1cc(OC(F)(F)F)ccc1[N+](=O)[O-] + O -> CC(C)(C)c1nccn1C=Nc1cccc(OC(F)(F)F)c1 + O[N+](=O)[O-]: reverse of the nitration of the aromatic ring with nitric acid | 105
CC(C)(C)c1nccn1CNc1cccc(OC(F)(F)F)c1 -> CC(C)(C)c1nccn1C=Nc1cccc(OC(F)(F)F)c1 + [H][H]: reverse of the hydrogenation of the C=N bond | 79
CC + CC(C)c1ncn[nH]1 -> CC(C)(C)c1ncn[nH]1 + C: reverse of the exchange of groups with methane | -19
CC(C)(CCl)c1ncn[nH]1 + Cl -> CC(C)(C)c1ncn[nH]1 + ClCl: reverse of the chlorination of a saturated carbon | 122
CC(C)(C)c1nc([N+](=O)[O-])n[nH]1 + O -> CC(C)(C)c1ncn[nH]1 + O[N+](=O)[O-]: reverse of the nitration of the aromatic ring with nitric acid | 99
CC(C)(C)c1nc(Cl)n[nH]1 + Cl -> CC(C)(C)c1ncn[nH]1 + ClCl: reverse of the chlorination of the aromatic ring | 113
CC(C)(C)c1nc([N+](=O)[O-])nn1Cc1nn[nH]n1 + O -> CC(C)(C)c1ncnn1Cc1nn[nH]n1 + O[N+](=O)[O-]: reverse of the nitration of the aromatic ring with nitric acid | 98
CC + CC(C)c1ncnn1Cc1nn[nH]n1 -> CC(C)(C)c1ncnn1Cc1nn[nH]n1 + C: reverse of the exchange of groups with methane | -9
CC(C)(CCl)c1ncnn1Cc1nn[nH]n1 + Cl -> CC(C)(C)c1ncnn1Cc1nn[nH]n1 + ClCl: reverse of the chlorination of a saturated carbon | 119
CC(C)(C)c1nc(Cl)nn1Cc1nn[nH]n1 + Cl -> CC(C)(C)c1ncnn1Cc1nn[nH]n1 + ClCl: reverse of the chlorination of the aromatic ring | 115